**Electron affinities of radicals (computed, isolated molecules, 298.15 K, ±2 kJ/mol)**

radical               anion                  electron affinity (kJ/mol)
CC#CN([CH]C#N)C(=O)O  CC#CN([CH-]C#N)C(=O)O  171.2
CC#CN(CC#N)C([O])=O   CC#CN(CC#N)C(=O)[O-]   408.4